Calculated vibrations (isolated molecules, harmonic):

**COC[C@@H](O)/C=C/CN, C6H13NO2**

Frequencies (harmonic, cm-1): 36, 74, 89, 110, 122, 189, 211, 237, 273, 322, 364, 410, 453, 486, 521, 594, 826, 864, 899, 921, 990, 995, 1065, 1081, 1098, 1118, 1128, 1172, 1182, 1198, 1232, 1257, 1274, 1313, 1325, 1354, 1374, 1391, 1406, 1453, 1481, 1495, 1501, 1507, 1522, 1665, 1726, 2987, 3003, 3010, 3041, 3046, 3062, 3091, 3128, 3144, 3145, 3498, 3583, 3795
Zero-point energy: 507.4 kJ/mol
Entropy at 298.15 K (vibrations below 60 cm^-1 counted as 60): 435.5 J/(mol K)
Rotational constants (GHz): 4.767, 0.545, 0.509

**C1CCC(CC[C@@H]2C[C@@H]3CCNC[C@@H]23)CC1, C15H27N**

Frequencies (harmonic, cm-1): 19, 48, 55, 102, 122, 146, 194, 216, 235, 257, 296, 330, 334, 366, 401, 421, 434, 446, 456, 502, 517, 533, 545, 631, 746, 788, 794, 797, 814, 855, 860, 866, 874, 905, 906, 919, 940, 948, 968, 976, 991, 1015, 1025, 1052, 1058, 1072, 1088, 1094, 1106, 1118, 1123, 1133, 1146, 1160, 1169, 1182, 1192, 1202, 1221, 1235, 1236, 1264, 1270, 1281, 1287, 1294, 1300, 1303, 1318, 1324, 1337, 1342, 1352, 1360, 1372, 1380, 1381, 1386, 1387, 1389, 1403, 1405, 1412, 1439, 1482, 1483, 1488, 1490, 1491, 1493, 1494, 1495, 1496, 1500, 1505, 1510, 2978, 2978, 2994, 3002, 3004, 3007, 3013, 3015, 3017, 3021, 3021, 3024, 3028, 3038, 3042, 3051, 3059, 3062, 3070, 3072, 3072, 3077, 3086, 3091, 3098, 3111, 3513
Zero-point energy: 1056.5 kJ/mol
Entropy at 298.15 K (vibrations below 60 cm^-1 counted as 60): 510.8 J/(mol K)
Rotational constants (GHz): 1.348, 0.200, 0.193

**C1CCC(CC[C@@H]2C[C@H]3CCNC[C@H]32)CC1, C15H27N**

Frequencies (harmonic, cm-1): 20, 37, 51, 101, 118, 151, 184, 199, 222, 230, 276, 318, 331, 358, 376, 414, 443, 456, 468, 490, 507, 565, 627, 656, 758, 790, 794, 797, 802, 844, 860, 868, 892, 900, 907, 929, 934, 952, 966, 984, 995, 1008, 1029, 1045, 1056, 1067, 1075, 1082, 1094, 1110, 1115, 1131, 1141, 1158, 1170, 1174, 1191, 1206, 1216, 1233, 1252, 1263, 1267, 1277, 1293, 1297, 1298, 1311, 1324, 1333, 1340, 1348, 1352, 1358, 1372, 1379, 1386, 1387, 1389, 1392, 1394, 1403, 1404, 1414, 1476, 1481, 1486, 1488, 1490, 1490, 1492, 1495, 1495, 1501, 1505, 1510, 2980, 3001, 3001, 3008, 3010, 3014, 3014, 3017, 3020, 3022, 3029, 3030, 3036, 3042, 3054, 3057, 3059, 3061, 3067, 3071, 3072, 3075, 3078, 3081, 3088, 3109, 3495
Zero-point energy: 1056.3 kJ/mol
Entropy at 298.15 K (vibrations below 60 cm^-1 counted as 60): 513.9 J/(mol K)
Rotational constants (GHz): 1.425, 0.184, 0.179

**Clc1snnc1CC[C@@H]1CCNC1, C8H12ClN3S**

Frequencies (harmonic, cm-1): 23, 39, 48, 69, 145, 161, 222, 244, 290, 309, 353, 399, 455, 465, 541, 586, 597, 627, 658, 718, 783, 820, 844, 890, 917, 933, 944, 963, 982, 1030, 1036, 1052, 1085, 1110, 1130, 1150, 1187, 1203, 1226, 1262, 1266, 1283, 1294, 1316, 1329, 1335, 1365, 1372, 1400, 1406, 1444, 1485, 1489, 1499, 1513, 1529, 1544, 2957, 2959, 3035, 3054, 3060, 3061, 3085, 3087, 3099, 3111, 3115, 3540
Zero-point energy: 529.5 kJ/mol
Entropy at 298.15 K (vibrations below 60 cm^-1 counted as 60): 469.0 J/(mol K)
Rotational constants (GHz): 1.130, 0.362, 0.318

**C[Si](C)(C)/C(=C/S(C)(=O)=O)C1CC1, C9H18O2SSi**

Frequencies (harmonic, cm-1): 24, 56, 64, 101, 112, 147, 157, 167, 173, 184, 191, 196, 200, 204, 227, 239, 280, 313, 330, 380, 401, 482, 520, 581, 633, 681, 700, 703, 708, 724, 764, 773, 791, 810, 835, 850, 858, 866, 870, 909, 938, 977, 978, 1054, 1064, 1107, 1129, 1135, 1166, 1211, 1229, 1287, 1289, 1296, 1310, 1349, 1365, 1406, 1457, 1458, 1462, 1463, 1467, 1470, 1472, 1478, 1480, 1517, 1626, 3027, 3028, 3029, 3063, 3108, 3109, 3110, 3114, 3116, 3123, 3132, 3144, 3149, 3166, 3167, 3189, 3236, 3255
Zero-point energy: 670.6 kJ/mol
Entropy at 298.15 K (vibrations below 60 cm^-1 counted as 60): 551.1 J/(mol K)
Rotational constants (GHz): 0.912, 0.418, 0.344

**C[Si](C)(C)/C(=C\S(C)(=O)=O)C1CC1, C9H18O2SSi**

Frequencies (harmonic, cm-1): 40, 67, 78, 94, 116, 136, 145, 163, 164, 180, 202, 214, 219, 223, 233, 244, 284, 339, 356, 375, 413, 516, 530, 556, 591, 660, 690, 695, 712, 757, 766, 783, 793, 804, 845, 859, 867, 873, 876, 889, 942, 975, 984, 1038, 1053, 1088, 1133, 1139, 1175, 1203, 1232, 1281, 1283, 1285, 1293, 1350, 1371, 1396, 1455, 1460, 1461, 1464, 1467, 1468, 1472, 1478, 1489, 1512, 1619, 3026, 3027, 3030, 3059, 3097, 3102, 3104, 3118, 3142, 3147, 3150, 3152, 3160, 3162, 3164, 3176, 3232, 3245
Zero-point energy: 671.1 kJ/mol
Entropy at 298.15 K (vibrations below 60 cm^-1 counted as 60): 546.2 J/(mol K)
Rotational constants (GHz): 0.782, 0.513, 0.380